# Vibrations (calculated, gas phase, harmonic)

## CC(C)(C)[C@@H](O)C[C@@H]1CO1, C8H16O2

Frequencies (harmonic, cm-1): 54, 72, 110, 160, 217, 235, 252, 265, 295, 312, 359, 376, 385, 425, 463, 479, 534, 567, 772, 791, 869, 892, 927, 952, 953, 960, 964, 1031, 1036, 1046, 1098, 1124, 1139, 1163, 1182, 1230, 1258, 1263, 1285, 1292, 1316, 1342, 1381, 1399, 1401, 1423, 1447, 1460, 1473, 1486, 1494, 1498, 1511, 1515, 1530, 1533, 2948, 3026, 3029, 3034, 3052, 3096, 3099, 3101, 3105, 3110, 3118, 3125, 3134, 3138, 3215, 3780
Zero-point energy: 6.330 eV
Entropy at 298.15 K (vibrations below 60 cm^-1 counted as 60): 434.8 J/(mol K)
Rotational constants (GHz): 2.668, 0.732, 0.679

## CC(C)(C)[C@@H](O)C[C@H]1CO1, C8H16O2

Frequencies (harmonic, cm-1): 33, 72, 134, 169, 221, 234, 254, 270, 300, 329, 356, 374, 387, 425, 465, 554, 570, 601, 772, 788, 850, 889, 921, 952, 954, 964, 986, 1003, 1039, 1046, 1090, 1118, 1138, 1167, 1185, 1226, 1254, 1263, 1287, 1307, 1345, 1349, 1390, 1400, 1401, 1425, 1448, 1461, 1474, 1486, 1494, 1498, 1511, 1516, 1530, 1540, 2959, 3025, 3029, 3034, 3047, 3093, 3096, 3101, 3103, 3110, 3123, 3126, 3131, 3138, 3218, 3731
Zero-point energy: 6.340 eV
Entropy at 298.15 K (vibrations below 60 cm^-1 counted as 60): 430.4 J/(mol K)
Rotational constants (GHz): 2.508, 0.780, 0.737

## CC(C)(C)[C@@H](O)CN, C6H15NO

Frequencies (harmonic, cm-1): 72, 118, 198, 225, 250, 254, 267, 295, 320, 350, 356, 384, 461, 527, 559, 588, 777, 840, 907, 952, 955, 962, 968, 996, 1043, 1050, 1084, 1145, 1172, 1246, 1262, 1292, 1324, 1336, 1377, 1394, 1401, 1407, 1427, 1459, 1486, 1494, 1497, 1505, 1512, 1516, 1531, 1658, 2932, 3024, 3029, 3032, 3036, 3095, 3097, 3101, 3106, 3109, 3129, 3134, 3512, 3603, 3729
Zero-point energy: 5.757 eV
Entropy at 298.15 K (vibrations below 60 cm^-1 counted as 60): 398.6 J/(mol K)
Rotational constants (GHz): 3.019, 1.387, 1.233